Proton affinities, calculated (isolated molecules, 298.15 K, ±2 kJ/mol)

**OB(O)N1CCCCC1**

ion formed	atom	proton affinity (kJ/mol)
OB(O)[NH+]1CCCCC1	N	931.8
OB([OH2+])N1CCCCC1	O	780.5

**C[Si](C)(C)C(O)CC(F)F**

ion formed	atom	proton affinity (kJ/mol)
C[Si](C)(C)C([OH2+])CC(F)F	O	827.0

**C=CCCc1cccc(OC(C)=O)c1**

ion formed	atom	proton affinity (kJ/mol)
C=CCCc1cccc(OC(C)=[OH+])c1	O	857.0
C=CCCc1cccc([OH+]C(C)=O)c1	O	775.2

**O=C(O)CC(O)C=CO**

ion formed	atom	proton affinity (kJ/mol)
O=C(O)CC([OH2+])C=CO	O	860.9
OC=CC(O)CC(O)=[OH+]	O	854.1